**Reaction energies (calculated, gas phase, 298.15 K, ±0.6 kcal/mol)**

reaction: type; ΔH (kcal/mol); Gibbs energy of reaction (kcal/mol)
- CC(C=O)CCCO + hydroxylamine, NO -> CC(C=NO)CCCO + water, O: oxime formation; -11.9; -11.8
- CC(C=O)CCCO + chlorine, ClCl -> CC(C=O)CC(Cl)CO + hydrogen chloride, Cl: chlorination of a saturated carbon; -30.1; -30.6
- CC(C=O)CCCO -> C=CCC(C)C=O + water, O: loss of water; 9.2; -3.5
- CC(C=O)CCCO + methanol, CO -> COC(O)C(C)CCCO: addition of methanol to the carbonyl group; -9.8; 1.5
- CC(C=O)CCN(C)C + chlorine, ClCl -> CC(C=O)C(Cl)CN(C)C + hydrogen chloride, Cl: chlorination of a saturated carbon; -30.9; -30.2
- CC(C=O)CCN(C)C + methane, C -> acetaldehyde, CC=O + CCCCN(C)C: exchange of groups with methane; 5.2; 1.7
- CC(C=O)CCN(C)C + chlorine, ClCl -> CN(C)CCC(C)(Cl)C=O + hydrogen chloride, Cl: chlorination of a saturated carbon; -33.1; -32.1
- CC(C=O)CCN(C)C + hydrogen cyanide, C#N -> CC(CCN(C)C)C(O)C#N: addition of hydrogen cyanide to the carbonyl group; -19.4; -7.7
- CC(C=O)CC[N+](=O)[O-] + methane, C -> acetaldehyde, CC=O + CCCC[N+](=O)[O-]: exchange of groups with methane; 3.9; 1.2
- CC(C=O)CC[N+](=O)[O-] + hydrogen, [H][H] -> CC(CO)CC[N+](=O)[O-]: hydrogenation of the C=O bond; -17.1; -8.3
- CC(C=O)CC[N+](=O)[O-] + hydrogen cyanide, C#N -> CC(CC[N+](=O)[O-])C(O)C#N: addition of hydrogen cyanide to the carbonyl group; -13.6; -1.4
- CC(C=O)CC[N+](=O)[O-] + chlorine, ClCl -> CC(C=O)CC(Cl)[N+](=O)[O-] + hydrogen chloride, Cl: chlorination of a saturated carbon; -24.5; -23.9
- CC(C=[N+]=[N-])CCC(C)(C)C + chlorine, ClCl -> CC(C=[N+]=[N-])CC(Cl)C(C)(C)C + hydrogen chloride, Cl: chlorination of a saturated carbon; -31.5; -30.6
- CC(C=[N+]=[N-])CCC(C)(C)C + water, O -> CC(CO)CCC(C)(C)C + nitrogen, N#N: exchange of diazo nitrogen for water; -56.4; -55.9
- CC(C=[N+]=[N-])CCC(C)(C)C + chlorine, ClCl -> CC(C=[N+]=[N-])C(Cl)CC(C)(C)C + hydrogen chloride, Cl: chlorination of a saturated carbon; -29.9; -29.0
- CC(C=[N+]=[N-])CCC(C)(C)C + methane, C -> diazomethane, C=[N+]=[N-] + CC(C)CCC(C)(C)C: exchange of groups with methane; 3.6; 2.0
- CC(C=[N+]=[N-])CC[N+](=O)[O-] + chlorine, ClCl -> CC(C=[N+]=[N-])CC(Cl)[N+](=O)[O-] + hydrogen chloride, Cl: chlorination of a saturated carbon; -25.0; -24.3
- CC(C=[N+]=[N-])CC[N+](=O)[O-] + methane, C -> CC=[N+]=[N-] + CCCC[N+](=O)[O-]: exchange of groups with methane; 4.3; 1.1
- CC(C=[N+]=[N-])CC[N+](=O)[O-] + methane, C -> ethane, CC + [N-]=[N+]=CCCC[N+](=O)[O-]: exchange of groups with methane; 4.2; 3.3
- CC(C=[N+]=[N-])CC[N+](=O)[O-] + water, O -> CC(CO)CC[N+](=O)[O-] + nitrogen, N#N: exchange of diazo nitrogen for water; -58.0; -57.1
- CC(CCBr)C(=O)O + ammonia, N -> CC(CCN)C(=O)O + hydrogen bromide, Br: exchange of bromine for amino; 5.3; 6.9
- CC(CCBr)C(=O)O + methane, C -> propionic acid, CCC(=O)O + CCCBr: exchange of groups with methane; 3.8; 1.0
- CC(CCBr)C(=O)O + methane, C -> ethane, CC + O=C(O)CCCBr: exchange of groups with methane; 3.5; 2.5
- CC(CCBr)C(=O)O + hydrogen chloride, Cl -> CC(CCCl)C(=O)O + hydrogen bromide, Br: exchange of bromine for chlorine; 2.2; 2.1
- CC(CCBr)C(N)=O -> C=CC(C)C(N)=O + hydrogen bromide, Br: loss of hydrogen bromide; 18.5; 7.5
- CC(CCBr)C(N)=O + ammonia, N -> CC(CCN)C(N)=O + hydrogen bromide, Br: exchange of bromine for amino; 5.0; 6.2
- CC(CCBr)C(N)=O + chlorine, ClCl -> CC(CC(Cl)Br)C(N)=O + hydrogen chloride, Cl: chlorination of a saturated carbon; -26.1; -25.7
- CC(CCBr)C(N)=O + methane, C -> bromomethane, CBr + CCC(C)C(N)=O: exchange of groups with methane; 5.8; 3.6
- CC(CCBr)C1CC1 + methane, C -> ethylcyclopropane, CCC1CC1 + CCCBr: exchange of groups with methane; 5.2; 2.5
- CC(CCBr)C1CC1 + methane, C -> methylcyclopropane, CC1CC1 + CCCCBr: exchange of groups with methane; 5.4; 2.7
- CC(CCBr)C1CC1 + chlorine, ClCl -> CC(CCBr)C1(Cl)CC1 + hydrogen chloride, Cl: chlorination of a saturated carbon; -29.7; -29.1
- CC(CCBr)C1CC1 + hydrogen chloride, Cl -> CC(CCCl)C1CC1 + hydrogen bromide, Br: exchange of bromine for chlorine; 2.2; 2.2
- CC(CCBr)N(C)C + chlorine, ClCl -> CN(C)C(CCl)CCBr + hydrogen chloride, Cl: chlorination of a saturated carbon; -27.0; -27.1
- CC(CCBr)N(C)C + ammonia, N -> CC(CCN)N(C)C + hydrogen bromide, Br: exchange of bromine for amino; 6.3; 7.0
- CC(CCBr)N(C)C + chlorine, ClCl -> CN(C)C(C)(Cl)CCBr + hydrogen chloride, Cl: chlorination of a saturated carbon; -35.7; -35.0
- CC(CCBr)N(C)C + hydrogen chloride, Cl -> CC(CCCl)N(C)C + hydrogen bromide, Br: exchange of bromine for chlorine; 2.3; 2.2
- CC(CCBr)S(C)(=O)=O -> C=CC(C)S(C)(=O)=O + hydrogen bromide, Br: loss of hydrogen bromide; 16.5; 5.3
- CC(CCBr)S(C)(=O)=O + chlorine, ClCl -> CC(CCBr)S(=O)(=O)CCl + hydrogen chloride, Cl: chlorination of a saturated carbon; -22.7; -22.1
- CC(CCBr)S(C)(=O)=O + hydrogen chloride, Cl -> CC(CCCl)S(C)(=O)=O + hydrogen bromide, Br: exchange of bromine for chlorine; 2.6; 2.3
- CC(CCBr)S(C)(=O)=O + methane, C -> CCCBr + CCS(C)(=O)=O: exchange of groups with methane; 4.2; 1.3
- CC(CCBr)[N+](=O)[O-] + chlorine, ClCl -> CC(Cl)(CCBr)[N+](=O)[O-] + hydrogen chloride, Cl: chlorination of a saturated carbon; -24.8; -24.2
- CC(CCBr)[N+](=O)[O-] + chlorine, ClCl -> O=[N+]([O-])C(CCl)CCBr + hydrogen chloride, Cl: chlorination of a saturated carbon; -25.4; -24.9
- CC(CCBr)[N+](=O)[O-] -> C=CC(C)[N+](=O)[O-] + hydrogen bromide, Br: loss of hydrogen bromide; 18.2; 7.2
- CC(CCBr)[N+](=O)[O-] + ammonia, N -> CC(CCN)[N+](=O)[O-] + hydrogen bromide, Br: exchange of bromine for amino; 4.1; 4.8
- CC(CCC#N)C(N)=O + water, O -> CC(CCC(N)=O)C(N)=O: addition of water to the C≡N bond; -18.6; -6.6
- CC(CCC#N)C(N)=O + chlorine, ClCl -> N#CCCC(CCl)C(N)=O + hydrogen chloride, Cl: chlorination of a saturated carbon; -26.5; -25.7
- CC(CCC#N)C(N)=O + water, O -> CC(CCC#N)C(=O)O + ammonia, N: hydrolysis of the C(=O)-N bond; 2.0; 2.2
- CC(CCC#N)C(N)=O + chlorine, ClCl -> CC(Cl)(CCC#N)C(N)=O + hydrogen chloride, Cl: chlorination of a saturated carbon; -29.7; -28.9